Computed bond dissociation enthalpies of CC(=O)Oc1ccnc(C#N)n1 (isolated molecules, 298.15 K, from a machine-learned potential, ±0.02 eV)

bond: radicals formed; bond dissociation enthalpy (eV)
C-C: CC(=O)Oc1ccn[c]n1 + [C]#N; 5.414
C-H: CC(=O)Oc1[c]cnc(C#N)n1 + hydrogen atom, [H]; 4.981
C-H: CC(=O)Oc1c[c]nc(C#N)n1 + hydrogen atom, [H]; 4.733
C-O: CC([O])=O + N#Cc1n[c]ccn1; 4.293
C-H: [CH2]C(=O)Oc1ccnc(C#N)n1 + hydrogen atom, [H]; 4.272
C-C: methyl radical, [CH3] + N#Cc1nccc(O[C]=O)n1; 4.075
C-O: acetyl radical, C[C]=O + N#Cc1nccc([O])n1; 3.811